Calculated geometry and vibrations of C=CCCc1cccc(CO)c1, C11H14O (gas phase, Å, at the energy minimum)

26
C11H14O
C -0.0914 1.2969 -2.2318
H -3.1104 0.3949 -2.1212
O -2.3954 -1.4625 -1.8894
H 1.8387 2.2204 0.3964
C -1.0461 0.5412 -1.5594
H -0.7649 0.5617 2.4530
H 0.5710 1.7013 2.4946
H -0.1539 1.4075 -3.3068
H -1.6887 -0.2008 0.3425
H -1.9723 -0.0777 -3.3813
H 0.8922 -3.4250 0.7324
C 0.2147 0.7831 2.0254
H 2.1587 -0.1578 1.9203
C 1.0300 1.7504 -0.1493
C 1.3023 -2.4694 1.0260
H 1.6811 2.4948 -2.0513
C -0.9495 0.3980 -0.1749
C 0.6864 -1.6932 1.9159
C 0.0835 0.9922 0.5430
H -0.2542 -2.0259 2.3444
H -1.5482 -1.9133 -1.8923
H 2.2363 -2.1662 0.5710
H 1.3237 -0.3738 3.4550
C 0.9421 1.9062 -1.5260
C -2.1708 -0.1242 -2.3071
C 1.1850 -0.3589 2.3710

Frequencies (harmonic, cm-1): 19, 34, 52, 77, 134, 154, 228, 258, 300, 338, 357, 412, 435, 458, 509, 576, 628, 655, 713, 735, 802, 852, 891, 917, 926, 934, 955, 980, 992, 1007, 1018, 1021, 1040, 1062, 1095, 1127, 1180, 1188, 1212, 1225, 1246, 1275, 1312, 1323, 1344, 1347, 1372, 1375, 1426, 1458, 1479, 1487, 1497, 1516, 1526, 1639, 1658, 1695, 3023, 3027, 3041, 3077, 3089, 3091, 3135, 3145, 3167, 3174, 3176, 3198, 3234, 3832
Zero-point energy: 6.068 eV
Entropy at 298.15 K (vibrations below 60 cm^-1 counted as 60): 458.5 J/(mol K)
Rotational constants (GHz): 1.191, 0.692, 0.520